Enthalpies of isomers of C7H10F4O2, calculated (gas phase, 298.15 K, from a machine-learned potential, ±0.02 eV)

isomer	ΔH relative to the lowest isomer listed (eV)
CC(=O)OC[C@H](CCF)C(F)(F)F	0.073
C[C@H](CC(F)(F)F)OC(=O)CCF	0.000